**Car of single atoms of C and F, C11F14, computed**

Start (Å):
C (-4.51, -0.02, -0.11); C (-3.08, 0.12, -0.03); C (-0.59, -0.02, 0.05); F (0.71, -0.08, -0.04); F (2.03, 0.06, 0.03); C (3.41, -0.02, -0.04); F (4.48, 0.25, 0.13); C (4.43, 1.50, 0.03); F (3.38, 1.78, 0.00); C (2.12, 1.99, 0.04); F (1.64, 3.11, -0.00); F (0.46, 3.57, 0.01); C (-0.72, 3.52, 0.07); F (-1.94, 3.20, 0.05); F (-2.55, 2.11, -0.11); F (-3.66, 1.80, 0.11); F (-4.47, 1.35, -0.05); C (-1.48, -1.30, -0.12); C (-3.93, -1.37, 0.14); F (-3.28, -2.53, -0.04); C (-1.94, -2.39, -0.09); F (3.85, -1.34, 0.04); C (1.45, -1.34, -0.15); F (2.01, -2.45, -0.04); F (3.36, -2.45, -0.01)

Relaxed: C3F3, C2F3, C3F, 3 CF2 and F
Energy released: 3097 kcal/mol, ±2%

Heated to 2200 K, 1.5 ps at each temperature: C6F4, C2F3, 3 CF2 (difluorocarbene) and F

---

**Snake of single atoms of C and N, C6N6**

Start (Å):
N (-0.01, 0.08, 0.02); C (0.67, 1.15, 0.03); N (1.69, 1.83, -0.04); C (2.73, 0.95, -0.09); N (3.38, -0.13, 0.02); C (4.06, -1.24, 0.00); N (5.16, -1.69, 0.02); C (6.01, -0.74, -0.10); N (6.72, 0.44, 0.06); C (7.52, 1.40, -0.02); N (8.56, 1.57, 0.09); C (9.47, 0.56, -0.06)

Relaxed: C6N6
Energy released: 10.4 eV, ±2%

Heated to 2200 K, 1.5 ps at each temperature: C3N4 and C3N2

---

**Spiral of single atoms of N, N28**

Start (Å):
N -1.39 -0.14 0.03
N -1.06 -1.32 0.09
N 0.14 -2.06 -0.05
N 1.48 -1.81 0.04
N 2.39 -0.78 -0.01
N 2.77 0.54 -0.00
N 2.31 1.81 0.06
N 1.25 2.86 -0.03
N 0.00 3.44 0.10
N -1.30 3.23 -0.08
N -2.68 2.60 0.00
N -3.49 1.57 -0.01
N -3.96 0.30 -0.09
N -3.91 -1.12 -0.03
N -3.69 -2.55 0.03
N -2.65 -3.48 0.02
N -1.47 -4.18 -0.03
N -0.15 -4.66 -0.03
N 1.14 -4.78 0.00
N 2.54 -4.35 -0.01
N 3.55 -3.45 0.02
N 4.59 -2.56 -0.02
N 5.26 -1.18 0.07
N 5.38 0.29 -0.07
N 5.36 1.56 -0.02
N 4.93 2.99 0.11
N 3.95 4.08 -0.03
N 3.04 5.17 -0.04

Relaxed: 2 N6, 2 N3 and 5 N2 (nitrogen)
Energy released: 51.3 eV, ±2%

Relaxed positions (Å):
N -1.32 1.06 -0.97
N -2.32 0.65 -1.18
N 1.32 -2.27 -1.55
N 0.45 -1.82 -2.06
N 4.43 -0.73 -1.89
N 3.73 -0.28 -1.13
N 3.02 0.11 -0.17
N 2.13 1.13 -0.69
N 1.58 1.67 0.30
N 1.00 2.26 1.07
N -4.04 1.54 1.87
N -3.03 1.95 2.02
N -5.82 0.77 -1.02
N -5.42 -0.17 -0.43
N -5.03 -1.11 0.16
N -2.40 -3.00 0.14
N -1.70 -2.28 0.57
N -0.57 -5.70 1.00
N -0.27 -6.75 0.86
N 2.39 -4.38 0.95
N 3.22 -3.55 0.80
N 4.05 -2.73 0.67
N 6.44 0.52 0.72
N 5.87 1.40 0.29
N 5.30 2.31 -0.34
N 4.44 3.00 0.60
N 3.78 3.84 -0.05
N 3.11 4.63 -0.51

Heated to 2200 K, 1.5 ps at each temperature: 2 N3 and 11 N2 (nitrogen)

---

**Star of single atoms of S, S21**

Start (Å):
S (0.10, 6.92, -0.11); S (-0.56, 5.03, -0.02); S (-1.26, 3.15, 0.04); S (-1.85, 1.23, 0.03); S (-2.47, -0.63, -0.03); S (-2.99, -2.56, 0.00); S (-3.73, -4.44, -0.02); S (-1.82, -3.93, 0.02); S (-0.15, -2.80, 0.03); S (1.34, -1.61, -0.06); S (2.98, -0.37, 0.03); S (4.66, 0.68, 0.03); S (6.28, 1.97, -0.03); S (3.02, 2.02, -0.11); S (1.05, 2.17, 0.03); S (-3.02, 2.12, 0.08); S (-4.98, 2.29, -0.04); S (-4.65, 0.78, 0.03); S (1.79, -4.00, 0.03); S (3.38, -5.12, 0.19); S (3.05, -2.54, 0.00)

Relaxed: S6, S5, S4 and 2 S3
Energy released: 36.2 eV, ±2%

Heated to 2200 K, 1.5 ps at each temperature: S6, S5, 2 S3 and 2 S2